# Geometry, computed (gas phase, Å, at the energy minimum)

23
C11H10FN
H 1.217 -3.387 2.036
F 2.624 -3.398 0.615
H 1.436 0.879 -0.643
C -2.379 1.454 -0.844
H -2.564 -0.612 -0.330
N -2.415 4.850 -1.707
C -2.004 3.803 -1.431
C -1.495 2.507 -1.087
C -0.118 2.296 -1.007
C 1.885 -0.727 1.486
C 1.004 -1.687 0.745
H 2.060 -1.096 2.497
C 1.306 -3.132 0.979
H -0.604 -2.179 -0.477
H 0.660 -3.780 0.389
H 2.861 -0.650 1.006
C -0.025 -1.365 -0.054
H 0.559 3.110 -1.219
H 1.449 0.266 1.549
H -3.443 1.619 -0.918
C -1.879 0.205 -0.513
C -0.502 -0.018 -0.400
C 0.369 1.043 -0.670

Structure: C/C(=C\c1ccc(C#N)cc1)CF